**Reaction energies (calculated, gas phase, 298.15 K, ±0.4 to 1 kcal/mol)**

reaction: type | reaction enthalpy (kcal/mol)
O=C(O)CC1C(=O)OCC1Cc1ccccc1 + chlorine (ClCl) = O=C(O)CC1C(=O)OCC1Cc1ccc(Cl)cc1 + hydrogen chloride (Cl): chlorination of the aromatic ring | -29.1
O=C(O)CC1C(=O)OCC1Cc1ccccc1 + methane (C) = CCC1C(=O)OCC1Cc1ccccc1 + formic acid (O=CO): exchange of groups with methane | 10.1
O=C(O)CC1C(=O)OCC1Cc1ccccc1 + nitric acid (O[N+](=O)[O-]) = O=C(O)CC1C(=O)OCC1Cc1cccc([N+](=O)[O-])c1 + water (O): nitration of the aromatic ring with nitric acid | -29.8
O=C(O)CC1C(=O)OCC1Cc1ccccc1 + chlorine (ClCl) = O=C(O)C(Cl)C1C(=O)OCC1Cc1ccccc1 + hydrogen chloride (Cl): chlorination of a saturated carbon | -24.1
O=C(O)CC1C(=O)OCC1Cc1ccccc1 + methylamine (CN) = CNC(=O)CC1C(=O)OCC1Cc1ccccc1 + water (O): condensation of the acid with methylamine | -8.6
O=C(O)CC1C(=O)OCC1Cc1ccccc1 + nitric acid (O[N+](=O)[O-]) = O=C(O)CC1C(=O)OCC1Cc1ccccc1[N+](=O)[O-] + water (O): nitration of the aromatic ring with nitric acid | -27.7
O=C(O)CC1C(=O)OCC1Cc1ccccc1 = CC1C(=O)OCC1Cc1ccccc1 + carbon dioxide (O=C=O): loss of carbon dioxide | -6.7
O=C(O)CC1C(=O)OCC1Cc1ccccc1 + chlorine (ClCl) = O=C(O)CC1C(=O)OCC1(Cl)Cc1ccccc1 + hydrogen chloride (Cl): chlorination of a saturated carbon | -30.4
Brc1ccc2ccccc2n1 + chlorine (ClCl) = Clc1ccc2nc(Br)ccc2c1 + hydrogen chloride (Cl): chlorination of the aromatic ring | -28.9
Brc1ccc2ccccc2n1 + chlorine (ClCl) = Clc1cccc2nc(Br)ccc12 + hydrogen chloride (Cl): chlorination of the aromatic ring | -28.9
Brc1ccc2ccccc2n1 + hydrogen chloride (Cl) = Clc1ccc2ccccc2n1 + hydrogen bromide (Br): exchange of bromine for chlorine | 0.6
Brc1ccc2ccccc2n1 + nitric acid (O[N+](=O)[O-]) = O=[N+]([O-])c1cc2ccccc2nc1Br + water (O): nitration of the aromatic ring with nitric acid | -21.5
Brc1ccc2ccccc2n1 + nitric acid (O[N+](=O)[O-]) = O=[N+]([O-])c1cc(Br)nc2ccccc12 + water (O): nitration of the aromatic ring with nitric acid | -23.7
CS(=O)CC(=O)C(=O)CC=O + hydrogen peroxide (OO) = CS(=O)CC(=O)C(=O)CC(=O)O + water (O): oxidation of the C(=O)-H group with hydrogen peroxide | -88.0
CS(=O)CC(=O)C(=O)CC=O + hydroxylamine (NO) = CS(=O)CC(=O)C(CC=O)=NO + water (O): oxime formation | -15.7
CS(=O)CC(=O)C(=O)CC=O + methanol (CO) = COC(O)(CS(C)=O)C(=O)CC=O: addition of methanol to the carbonyl group | -15.1
CS(=O)CC(=O)C(=O)CC=O + hydrogen cyanide (C#N) = CS(=O)CC(O)(C#N)C(=O)CC=O: addition of hydrogen cyanide to the carbonyl group | -15.0
CS(=O)CC(=O)C(=O)CC=O + methylamine (CN) = CN=CCC(=O)C(=O)CS(C)=O + water (O): imine formation with methylamine | -6.5
CS(=O)CC(=O)C(=O)CC=O + hydrogen ([H][H]) = CS(=O)CC(=O)C(O)CC=O: hydrogenation of the C=O bond | -22.6
CS(=O)CC(=O)C(=O)CC=O + water (O) = CS(=O)CC(=O)C(O)(O)CC=O: hydration of the carbonyl group | -14.8
CS(=O)CC(=O)C(=O)CC=O + methane (C) = CC(=O)C(=O)CC=O + dimethyl sulfoxide (CS(C)=O): exchange of groups with methane | 0.7
C=CC(=C)O + hydrogen chloride (Cl) = C=C(O)CCCl: addition of hydrogen chloride to the C=C bond | -12.2
C=CC(=C)O + hydrogen chloride (Cl) = C=CC(O)CCl: addition of hydrogen chloride to the C=C bond | -7.0
C=CC(=C)O + hydrogen bromide (Br) = C=C(O)C(C)Br: addition of hydrogen bromide to the C=C bond | -15.5
C=CC(=C)O + methane (C) = ethylene (C=C) + C=C(C)O: exchange of groups with methane | 6.7
C=CC(=C)O + bromine (BrBr) = C=C(O)C(Br)CBr: addition of bromine to the C=C bond | -25.1
C=CC(=C)O + water (O) = C=CC(C)(O)O: addition of water to the C=C bond | -13.1
C=CC(=C)O + 1,3-butadiene (C=CC=C) = C=CC1(O)CC=CCC1: Diels-Alder reaction with 1,3-butadiene | -34.0
C=CC(=C)O + 1,3-butadiene (C=CC=C) = C=C(O)C1CC=CCC1: Diels-Alder reaction with 1,3-butadiene | -36.9
CNC(=O)CN[N+](=O)[O-] + chlorine (ClCl) = CNC(=O)C(Cl)N[N+](=O)[O-] + hydrogen chloride (Cl): chlorination of a saturated carbon | -27.4
CNC(=O)CN[N+](=O)[O-] + methane (C) = N-methylacetamide (CNC(C)=O) + CN[N+](=O)[O-]: exchange of groups with methane | 3.8
CNC(=O)CN[N+](=O)[O-] + water (O) = methylamine (CN) + O=C(O)CN[N+](=O)[O-]: hydrolysis of the C(=O)-N bond | 8.0
CNC(=O)CN[N+](=O)[O-] + methane (C) = CCN[N+](=O)[O-] + CNC=O: exchange of groups with methane | 7.7
CNC(=O)CN[N+](=O)[O-] + chlorine (ClCl) = O=C(CN[N+](=O)[O-])NCCl + hydrogen chloride (Cl): chlorination of a saturated carbon | -26.8
CC(=O)NCOP(=O)(O)O + chlorine (ClCl) = O=C(CCl)NCOP(=O)(O)O + hydrogen chloride (Cl): chlorination of a saturated carbon | -25.0
CC(=O)NCOP(=O)(O)O + water (O) = CC(=O)NCO + phosphoric acid (O=P(O)(O)O): hydrolysis of the phosphate | 4.7
CC(=O)NCOP(=O)(O)O + chlorine (ClCl) = CC(=O)NC(Cl)OP(=O)(O)O + hydrogen chloride (Cl): chlorination of a saturated carbon | -28.1
CC(=O)NCOP(=O)(O)O + water (O) = acetic acid (CC(=O)O) + NCOP(=O)(O)O: hydrolysis of the C(=O)-N bond | 6.6
CC(=O)NCOP(=O)(O)O + methane (C) = ethane (CC) + O=CNCOP(=O)(O)O: exchange of groups with methane | 10.1
Oc1cccc(O)c1 + nitric acid (O[N+](=O)[O-]) = O=[N+]([O-])c1c(O)cccc1O + water (O): nitration of the aromatic ring with nitric acid | -35.3
Oc1cccc(O)c1 + chlorine (ClCl) = Oc1cccc(O)c1Cl + hydrogen chloride (Cl): chlorination of the aromatic ring | -30.9
Oc1cccc(O)c1 + nitric acid (O[N+](=O)[O-]) = O=[N+]([O-])c1ccc(O)cc1O + water (O): nitration of the aromatic ring with nitric acid | -35.2
Oc1cccc(O)c1 + chlorine (ClCl) = Oc1ccc(Cl)c(O)c1 + hydrogen chloride (Cl): chlorination of the aromatic ring | -30.3
C=CC(SC=C[SiH3])P(C)C + hydrogen chloride (Cl) = C=CC(SC(Cl)C[SiH3])P(C)C: addition of hydrogen chloride to the C=C bond | -13.9
C=CC(SC=C[SiH3])P(C)C + bromine (BrBr) = CP(C)C(SC=C[SiH3])C(Br)CBr: addition of bromine to the C=C bond | -29.2
C=CC(SC=C[SiH3])P(C)C + 1,3-butadiene (C=CC=C) = C=CC(SC1CC=CCC1[SiH3])P(C)C: Diels-Alder reaction with 1,3-butadiene | -36.4
C=CC(SC=C[SiH3])P(C)C + chlorine (ClCl) = C=CC(Cl)(SC=C[SiH3])P(C)C + hydrogen chloride (Cl): chlorination of a saturated carbon | -28.4
C=CC(SC=C[SiH3])P(C)C + bromine (BrBr) = C=CC(SC(Br)C([SiH3])Br)P(C)C: addition of bromine to the C=C bond | -24.9
C=CC(SC=C[SiH3])P(C)C + methane (C) = propene (C=CC) + CP(C)CSC=C[SiH3]: exchange of groups with methane | 4.1
C=CC(SC=C[SiH3])P(C)C + methane (C) = ethylene (C=C) + CC(SC=C[SiH3])P(C)C: exchange of groups with methane | 5.8
C=CC(SC=C[SiH3])P(C)C + hydrogen bromide (Br) = CP(C)C(CCBr)SC=C[SiH3]: addition of hydrogen bromide to the C=C bond | -16.4
OCN1CCN=N1 = O=CN1CCN=N1 + hydrogen ([H][H]): loss of hydrogen from the alcohol | 8.0
OCN1CCN=N1 + chlorine (ClCl) = OC(Cl)N1CCN=N1 + hydrogen chloride (Cl): chlorination of a saturated carbon | -31.7
OCN1CCN=N1 + chlorine (ClCl) = OCN1CC(Cl)N=N1 + hydrogen chloride (Cl): chlorination of a saturated carbon | -27.6
CC(C)(C)C1CC(C(N)=O)OC1=O + methane (C) = CC1CC(C(C)(C)C)C(=O)O1 + formamide (NC=O): exchange of groups with methane | 7.5
CC(C)(C)C1CC(C(N)=O)OC1=O + chlorine (ClCl) = CC(C)(CCl)C1CC(C(N)=O)OC1=O + hydrogen chloride (Cl): chlorination of a saturated carbon | -28.9
CC(C)(C)C1CC(C(N)=O)OC1=O + chlorine (ClCl) = CC(C)(C)C1CC(Cl)(C(N)=O)OC1=O + hydrogen chloride (Cl): chlorination of a saturated carbon | -29.2
CC(C)(C)C1CC(C(N)=O)OC1=O + water (O) = CC(C)(C)C1CC(C(=O)O)OC1=O + ammonia (N): hydrolysis of the C(=O)-N bond | 5.4
COP(OC)OC[SiH3] + chlorine (ClCl) = COP(OC[SiH3])OCCl + hydrogen chloride (Cl): chlorination of a saturated carbon | -30.5
COP(OC)OC[SiH3] + chlorine (ClCl) = COP(OC)OC([SiH3])Cl + hydrogen chloride (Cl): chlorination of a saturated carbon | -31.0